One bond to hydrogen stretched or pressed, calculated positions (Å) and forces (eV/Å, ±0.009). Atoms in the order of the SMILES, hydrogens last

molecule                                   bond    relaxed length (Å)  length (Å)  force on H, away from its neighbour (eV/Å)  energy above the relaxed shape (eV)
C[Si](C)(C)[C@H]1COC(=O)[C@@H]1[C@@H]1CO1  C3–H19  1.091               1.201       -2.635                                      0.160

C[Si](C)(C)[C@H]1COC(=O)[C@@H]1[C@@H]1CO1

29
positions, forces
C -0.113 -1.648 -2.206 0.000 -0.016 -0.010
Si -1.122 -0.733 -0.929 -0.025 -0.092 -0.010
C -2.633 0.017 -1.730 -1.315 -1.703 -1.003
C -1.618 -1.881 0.455 -0.048 -0.005 0.010
C -0.058 0.660 -0.220 -0.006 -0.009 0.002
C -0.772 1.476 0.867 -0.005 0.020 0.028
O -0.457 0.824 2.110 0.011 -0.008 -0.006
C 0.673 0.103 1.989 -0.002 0.004 -0.015
O 1.173 -0.478 2.911 -0.005 -0.002 -0.001
C 1.169 0.145 0.549 -0.019 0.014 0.020
C 2.359 1.063 0.415 0.037 0.031 -0.002
C 3.280 1.368 1.507 -0.021 0.001 -0.016
O 2.265 2.308 1.109 0.005 -0.021 -0.002
H 0.770 -2.115 -1.769 0.007 0.002 0.006
H 0.220 -0.981 -3.003 0.000 0.010 -0.009
H -0.705 -2.441 -2.666 0.001 0.009 0.008
H -2.357 0.727 -2.511 -0.054 -0.059 -0.055
H -3.259 0.540 -1.007 -0.071 -0.056 -0.031
H -3.308 -0.837 -2.237 1.475 1.880 1.111
H -2.248 -2.690 0.079 0.023 0.027 0.003
H -0.749 -2.335 0.935 0.003 0.001 0.002
H -2.178 -1.351 1.228 0.015 -0.015 -0.018
H 0.245 1.317 -1.039 0.006 0.014 -0.017
H -0.404 2.500 0.924 0.000 -0.002 -0.006
H -1.856 1.484 0.784 -0.005 0.000 -0.001
H 1.480 -0.862 0.268 0.004 -0.019 -0.004
H 2.729 1.157 -0.602 -0.005 -0.005 0.013
H 3.123 0.913 2.474 0.004 0.003 0.001
H 4.290 1.675 1.267 -0.009 -0.004 -0.003